Computed bonds broken and formed (gas phase, 298.15 K, bond dissociation enthalpies in kcal/mol, machine-learned potential, ±0.6 kcal/mol)

O=C(CS)c1cccc([N+](=O)[O-])c1 + hydrogen chloride, Cl → O=C(CS)c1cc(Cl)cc([N+](=O)[O-])c1 + hydrogen, [H][H]; broken C-H in O=C(CS)c1cccc([N+](=O)[O-])c1 113.6, Cl-H in hydrogen chloride, Cl 103.0; formed C-Cl in O=C(CS)c1cc(Cl)cc([N+](=O)[O-])c1 95.9, H-H in hydrogen, [H][H] 104.1; ΔH 216.6 - 200.0 = 16.6 kcal/mol

NCc1cccc(OCCl)c1 + chlorine, ClCl → NCl + ClCOc1cccc(CCl)c1; broken N-C in NCc1cccc(OCCl)c1 73.2, Cl-Cl in chlorine, ClCl 57.8; formed N-Cl in NCl 61.3, C-Cl in ClCOc1cccc(CCl)c1 71.6; ΔH 131.0 - 132.9 = -1.9 kcal/mol

CC(C)(C)CCc1cccc(C2CC2)c1 + chlorine, ClCl → CC(C)(C)CCc1ccc(Cl)c(C2CC2)c1 + hydrogen chloride, Cl; broken C-H in CC(C)(C)CCc1cccc(C2CC2)c1 112.3, Cl-Cl in chlorine, ClCl 57.8; formed C-Cl in CC(C)(C)CCc1ccc(Cl)c(C2CC2)c1 96.3, H-Cl in hydrogen chloride, Cl 103.0; ΔH 170.1 - 199.3 = -29.2 kcal/mol

Cc1ccc(-c2ccc(CN)cc2)cc1 + hydrogen chloride, Cl → Cc1ccc(Cl)cc1 + aminomethylbenzene, NCc1ccccc1; broken C-C in Cc1ccc(-c2ccc(CN)cc2)cc1 118.5, Cl-H in hydrogen chloride, Cl 103.0; formed C-Cl in Cc1ccc(Cl)cc1 97.2, C-H in aminomethylbenzene, NCc1ccccc1 112.8; ΔH 221.5 - 210.0 = 11.5 kcal/mol